# Electron affinities of radicals, calculated (isolated molecules, 298.15 K, machine-learned potential, ±0.5 kcal/mol)

radical	anion	electron affinity (kcal/mol)
NC(=O)C=C[S]	NC(=O)C=C[S-]	68.9
[C]#CCS(=O)(=O)NCF	[C-]#CCS(=O)(=O)NCF	87.2
C#C[CH]S(=O)(=O)NCF	C#C[CH-]S(=O)(=O)NCF	57.5
C#CCS(=O)(=O)[N]CF	C#CCS(=O)(=O)[N-]CF	85.9